Acidities (computed, isolated molecules, 298.15 K, ±2 kJ/mol)

COC(=O)C1CC1(C(C(=O)O)c1snc(C#N)c1CN)C(C)(C)C:

ion formed: atom; deprotonation enthalpy (kJ/mol)
- COC(=O)C1CC1(C(C(=O)[O-])c1snc(C#N)c1CN)C(C)(C)C: O; 1327.9
- COC(=O)C1CC1([C-](C(=O)O)c1snc(C#N)c1CN)C(C)(C)C: C; 1358.9
- COC(=O)[C-]1CC1(C(C(=O)O)c1snc(C#N)c1CN)C(C)(C)C: C; 1493.1

COC(=O)C1CC1(C)SB(O)O:

- COC(=O)C1CC1(C)SB([O-])O: O; 1446.3
- COC(=O)[C-]1CC1(C)SB(O)O: C; 1506.6

COC(=O)C1CC1N:

- COC(=O)[C-]1CC1N: C; 1596.5

COC(=O)C1CC1NO:

- COC(=O)C1CC1N[O-]: O; 1542.2
- COC(=O)[C-]1CC1NO: C; 1557.5